Bond dissociation enthalpies, computed (isolated molecules, 298.15 K, some bonds left out, machine-learned potential, ±0.5 kcal/mol):

CC(C)(C)c1ccc(C(=O)O)nn1:

bond: radicals formed | bond dissociation enthalpy (kcal/mol)
C-C: [CH3] + C[C](C)c1ccc(C(=O)O)nn1 | 79.1
C-C: C[C](C)C + O=C(O)c1cc[c]nn1 | 99.5
C-H: [CH2]C(C)(C)c1ccc(C(=O)O)nn1 + [H] | 102.5
C-C: CC(C)(C)c1cc[c]nn1 + O=[C]O | 104.0
C-H: CC(C)(C)c1[c]cc(C(=O)O)nn1 + [H] | 111.2
C-O: CC(C)(C)c1ccc([C]=O)nn1 + [OH] | 113.3
O-H: CC(C)(C)c1ccc(C([O])=O)nn1 + [H] | 113.6
C-H: CC(C)(C)c1c[c]c(C(=O)O)nn1 + [H] | 114.1

ClC1CC2CCCC1C2:

C-Cl: [Cl] + [CH]1CC2CCCC1C2 | 84.1
C-H: Cl[C]1CC2CCCC1C2 + [H] | 94.8
C-H: ClC1[CH]C2CCCC1C2 + [H] | 97.0
C-H: ClC1CC2C[CH]CC1C2 + [H] | 97.3
C-H: ClC1CC2CC[CH]C1C2 + [H] | 98.9
C-H: ClC1CC2[CH]CCC1C2 + [H] | 99.3
C-H: ClC1CC2[CH]C1CCC2 + [H] | 102.0
C-H: ClC1C[C]2CCCC1C2 + [H] | 102.8
C-H: ClC1CC2CCC[C]1C2 + [H] | 103.4

[O-][O+]=CC1CCC1:

C-H: [O-][O+]=C[C]1CCC1 + [H] | 66.6
C-H: [O-][O+]=CC1C[CH]C1 + [H] | 99.9
C-H: [O-][O+]=CC1[CH]CC1 + [H] | 100.4
C-H: [O-][O+]=[C]C1CCC1 + [H] | 106.5

C#CCC(C)(C)S(C)(=O)=O:

C-S: C#CCC(C)(C)[S](=O)=O + [CH3] | 70.2
C-S: C#CC[C](C)C + C[S](=O)=O | 70.7
C-C: C#C[CH2] + C[C](C)S(C)(=O)=O | 76.0
C-H: C#C[CH]C(C)(C)S(C)(=O)=O + [H] | 87.9
C-C: C#CC[C](C)S(C)(=O)=O + [CH3] | 88.6
C-H: C#CCC([CH2])(C)S(C)(=O)=O + [H] | 101.2
C-H: C#CCC(C)(C)S([CH2])(=O)=O + [H] | 104.4
C-C: [C]#C + [CH2]C(C)(C)S(C)(=O)=O | 124.1
C-H: [C]#CCC(C)(C)S(C)(=O)=O + [H] | 133.4

CC(C)c1cccc(CCCc2ccccc2)c1:

C-C: [CH3] + C[CH]c1cccc(CCCc2ccccc2)c1 | 76.7
C-C: [CH2]c1cccc(C(C)C)c1 + [CH2]Cc1ccccc1 | 79.3
C-C: [CH2]Cc1cccc(C(C)C)c1 + [CH2]c1ccccc1 | 79.4
C-H: C[C](C)c1cccc(CCCc2ccccc2)c1 + [H] | 87.0
C-H: CC(C)c1cccc(CC[CH]c2ccccc2)c1 + [H] | 88.3
C-H: CC(C)c1cccc([CH]CCc2ccccc2)c1 + [H] | 89.5
C-H: CC(C)c1cccc(C[CH]Cc2ccccc2)c1 + [H] | 99.1
C-C: C[CH]C + [c]1cccc(CCCc2ccccc2)c1 | 101.3
C-H: [CH2]C(C)c1cccc(CCCc2ccccc2)c1 + [H] | 102.0
C-C: CC(C)c1c[c]ccc1 + [CH2]CCc1ccccc1 | 104.2
C-C: [CH2]CCc1cccc(C(C)C)c1 + [c]1ccccc1 | 104.2
C-H: CC(C)c1[c]c(CCCc2ccccc2)ccc1 + [H] | 112.0
C-H: CC(C)c1cccc(CCCc2[c]cccc2)c1 + [H] | 112.0
C-H: CC(C)c1c[c]cc(CCCc2ccccc2)c1 + [H] | 112.2
C-H: CC(C)c1cccc(CCCc2c[c]ccc2)c1 + [H] | 112.4
C-H: CC(C)c1cc[c]c(CCCc2ccccc2)c1 + [H] | 112.4
C-H: CC(C)c1[c]ccc(CCCc2ccccc2)c1 + [H] | 112.7
C-H: CC(C)c1cccc(CCCc2cc[c]cc2)c1 + [H] | 112.8

NC(=O)CON=O:

N-O: NC(=O)C[O] + [N]=O | 39.9
C-O: [CH2]C(N)=O + [O]N=O | 55.8
C-C: N[C]=O + [CH2]ON=O | 84.5
C-N: [NH2] + O=[C]CON=O | 101.3
N-H: [NH]C(=O)CON=O + [H] | 115.2